# Bond dissociation enthalpies of CN(C)c1ccc2c([N+](=O)[O-])c[nH]c2c1, computed (isolated molecules, 298.15 K, from a machine-learned potential, ±3 kJ/mol)

bond: radicals formed | bond dissociation enthalpy (kJ/mol)
C-N: [CH3] + C[N]c1ccc2c([N+](=O)[O-])c[nH]c2c1 | 287.2
C-N: CN(C)c1ccc2[c]c[nH]c2c1 + O=[N+][O-] | 342.0
N-H: CN(C)c1ccc2c(c1)[N]C=C2[N+](=O)[O-] + [H] | 361.6
C-H: [CH2]N(C)c1ccc2c([N+](=O)[O-])c[nH]c2c1 + [H] | 377.9
C-N: C[N]C + O=[N+]([O-])c1c[nH]c2c[c]ccc12 | 396.1
C-H: CN(C)c1[c]cc2c([N+](=O)[O-])c[nH]c2c1 + [H] | 466.0
C-H: CN(C)c1[c]c2[nH]cc([N+](=O)[O-])c2cc1 + [H] | 473.3
C-H: CN(C)c1c[c]c2c([N+](=O)[O-])c[nH]c2c1 + [H] | 480.2
C-H: CN(C)c1ccc2c([N+](=O)[O-])[c][nH]c2c1 + [H] | 510.0